# Effects of one substituent (computed, gas phase, 298.15 K, from a machine-learned potential, ±0.5 kcal/mol)

## Bond dissociation enthalpy

substituent: molecule | product | bond dissociation enthalpy (kcal/mol)
methoxy: COC(N)C(=O)OCSC | COC(N)C([O])=O + [CH2]SC | 81.4
acetamido: CSCOC(=O)C(N)NC(C)=O | [CH2]SC + CC(=O)NC(N)C([O])=O | 82.1
phenyl: CSCOC(=O)C(N)c1ccccc1 | [CH2]SC + NC(C([O])=O)c1ccccc1 | 82.4
carbamoyl: CSCOC(=O)C(N)C(N)=O | [CH2]SC + NC(=O)C(N)C([O])=O | 83.5
carboxy: CSCOC(=O)C(N)C(=O)O | [CH2]SC + NC(C([O])=O)C(=O)O | 83.5
fluoro: CSCOC(=O)C(N)F | [CH2]SC + NC(F)C([O])=O | 83.5
chloro: CSCOC(=O)C(N)Cl | [CH2]SC + NC(Cl)C([O])=O | 84.0
nitro: CSCOC(=O)C(N)[N+](=O)[O-] | [CH2]SC + NC(C([O])=O)[N+](=O)[O-] | 85.2

trimethylsilyl: CP(C)c1ccc([Si](C)(C)C)o1 | CP(C)c1[c]cc([Si](C)(C)C)o1 + [H] | 119.5
methyl: Cc1ccc(P(C)C)o1 | Cc1c[c]c(P(C)C)o1 + [H] | 119.6
4-methylphenyl: Cc1ccc(-c2ccc(P(C)C)o2)cc1 | Cc1ccc(-c2c[c]c(P(C)C)o2)cc1 + [H] | 119.7
methoxymethyl: COCc1ccc(P(C)C)o1 | COCc1c[c]c(P(C)C)o1 + [H] | 119.8
fluoro: CP(C)c1ccc(F)o1 | CP(C)c1[c]cc(F)o1 + [H] | 119.8
H: CP(C)c1ccco1 | CP(C)c1[c]cco1 + [H] | 119.9
chloromethyl: CP(C)c1ccc(CCl)o1 | CP(C)c1[c]cc(CCl)o1 + [H] | 120.0

## Proton affinity

substituent: molecule | product | proton affinity (kcal/mol)
nitro: CC(C)c1cnccc1[N+](=O)[O-] | CC(C)c1c[nH+]ccc1[N+](=O)[O-] | 215.2
cyano: CC(C)c1cnccc1C#N | CC(C)c1c[nH+]ccc1C#N | 216.0
acetyl: CC(=O)c1ccncc1C(C)C | CC(=O)c1cc[nH+]cc1C(C)C | 224.4
H: CC(C)c1cccnc1 | CC(C)c1ccc[nH+]c1 | 227.1
hydroxy: CC(C)c1cnccc1O | CC(C)c1c[nH+]ccc1O | 231.5
phenyl: CC(C)c1cnccc1-c1ccccc1 | CC(C)c1c[nH+]ccc1-c1ccccc1 | 232.0
methylthio: CSc1ccncc1C(C)C | CSc1cc[nH+]cc1C(C)C | 232.6
amino: CC(C)c1cnccc1N | CC(C)c1c[nH+]ccc1N | 239.1